**Conformers of COC(=O)c1cc(C(F)(F)F)ccn1, computed (isolated molecules, atoms numbered as in the SMILES, hydrogens last, machine-learned potential, ±0.004 eV)**

| conformer | shape | ΔE (eV) |
| --- | --- | --- |
| 1 | C1-O2-C3-O4 0°; O2-C3-C5-C6 179°; C6-C7-C8-F9 -37° | 0.000 |
| 2 | C1-O2-C3-O4 0°; O2-C3-C5-C6 0°; C6-C7-C8-F9 -82° | 0.052 |
| 3 | C1-O2-C3-O4 166°; O2-C3-C5-C6 147°; C6-C7-C8-F9 145° | 0.337 |